# Bond dissociation enthalpies of CC#CC1NC1S(C)(=O)=O (calculated, gas phase, 298.15 K, ±0.02 eV)

bond: radicals formed, bond dissociation enthalpy (eV)
C-C: methyl radical ([CH3]) + [C]#CC1NC1S(C)(=O)=O, 5.506
C-C: [C]#CC + CS(=O)(=O)C1[CH]N1, 5.608
C-S: CC#CC1[CH]N1 + C[S](=O)=O, 3.287
C-S: CC#CC1NC1[S](=O)=O + methyl radical ([CH3]), 3.168
C-H: [CH2]C#CC1NC1S(C)(=O)=O + hydrogen atom ([H]), 3.945
C-H: CC#C[C]1NC1S(C)(=O)=O + hydrogen atom ([H]), 4.196
N-H: CC#CC1[N]C1S(C)(=O)=O + hydrogen atom ([H]), 4.184
C-H: CC#CC1N[C]1S(C)(=O)=O + hydrogen atom ([H]), 4.519
C-H: [CH2]S(=O)(=O)C1NC1C#CC + hydrogen atom ([H]), 4.540